**Heats of reaction (calculated, isolated molecules, 298.15 K, ±3 kJ/mol)**

reaction	type	reaction enthalpy (kJ/mol)
C#Cc1ccnc(CC)c1 + nitric acid (O[N+](=O)[O-]) = C#Cc1cc(CC)nc([N+](=O)[O-])c1 + water (O)	nitration of the aromatic ring with nitric acid	-119.4
C#Cc1ccnc(CC)c1 + nitric acid (O[N+](=O)[O-]) = C#Cc1ccnc(CC)c1[N+](=O)[O-] + water (O)	nitration of the aromatic ring with nitric acid	-99.1
C#Cc1ccnc(CC)c1 + methane (C) = acetylene (C#C) + CCc1cc(C)ccn1	exchange of groups with methane	28.5
C#Cc1ccnc(N)c1 + chlorine (ClCl) = C#Cc1cc(N)nc(Cl)c1 + hydrogen chloride (Cl)	chlorination of the aromatic ring	-128.4
C#Cc1ccnc(N)c1 + methane (C) = acetylene (C#C) + Cc1ccnc(N)c1	exchange of groups with methane	28.4
C#Cc1ccnc(N)c1 + chlorine (ClCl) = C#Cc1ccnc(N)c1Cl + hydrogen chloride (Cl)	chlorination of the aromatic ring	-120.9
C#Cc1ccnc(N)c1 + hydrogen ([H][H]) = C=Cc1ccnc(N)c1	hydrogenation of the C#C bond to C=C	-174.1